Calculated geometry and vibrations (isolated molecules, Å, at the energy minimum):

**CN[C@H]1NC[C@H]2CCC[C@H]2[C@@H](OC)[C@@H]1CO, C12H24N2O2**

Vibrational wavenumbers, cm⁻¹: 31, 37, 55, 97, 104, 135, 170, 184, 194, 221, 244, 253, 267, 292, 300, 328, 338, 367, 386, 424, 494, 521, 578, 587, 588, 624, 643, 679, 736, 755, 799, 839, 872, 886, 920, 942, 955, 964, 995, 1000, 1028, 1051, 1056, 1074, 1080, 1104, 1111, 1125, 1137, 1146, 1160, 1165, 1174, 1183, 1188, 1210, 1218, 1231, 1238, 1252, 1268, 1281, 1296, 1314, 1322, 1326, 1336, 1350, 1356, 1369, 1372, 1382, 1394, 1395, 1421, 1428, 1446, 1457, 1481, 1483, 1490, 1496, 1501, 1502, 1502, 1512, 1516, 1518, 1523, 1531, 2969, 2988, 2993, 3004, 3010, 3013, 3032, 3036, 3041, 3048, 3055, 3065, 3066, 3070, 3071, 3085, 3098, 3113, 3123, 3123, 3134, 3528, 3565, 3792
Zero-point energy: 229.2 kcal/mol
Entropy at 298.15 K (vibrations below 60 cm^-1 counted as 60): 533.1 J/(mol K)
Rotational constants (GHz): 0.569, 0.510, 0.336

40
CN[C@H]1NC[C@H]2CCC[C@H]2[C@@H](OC)[C@@H]1CO
C 1.36 1.17 0.46
C -0.90 1.70 -0.35
C -2.19 -0.53 -2.10
C -2.92 0.43 -1.16
C -1.38 -0.77 0.22
H -1.51 -2.84 2.12
C 1.17 -0.32 0.15
H 0.25 2.80 0.94
H -0.46 -1.75 -1.53
H 3.30 -0.44 0.10
H 1.00 -0.43 -0.92
H 3.20 3.46 -1.20
N 2.20 1.74 -0.58
H -0.43 1.48 -1.32
C 2.47 -1.05 0.46
H -2.86 -1.05 -2.78
H -1.41 2.66 -0.48
H 1.68 3.81 -0.37
H -1.99 -2.43 -1.05
C 2.55 3.13 -0.40
H 1.84 -2.81 0.12
H -0.07 -0.43 1.90
H -1.48 0.02 -2.71
H -2.10 -1.26 0.88
H 1.93 1.26 1.39
H 1.77 1.60 -1.49
C -1.94 0.65 -0.01
H -0.09 -3.88 2.34
O 2.58 -2.30 -0.20
O 0.23 -2.31 1.12
H -2.44 0.99 0.90
C -0.43 -2.85 2.24
C -0.02 -0.91 0.92
H -3.22 1.37 -1.64
H -0.17 -2.30 3.15
N 0.09 1.83 0.71
H -3.83 -0.04 -0.78
C -1.45 -1.49 -1.15
H 3.09 3.24 0.54
H 2.57 -1.17 1.54

**CN[C@H]1NCC[C@H](C(F)F)N1C#C[C@@H]1C[C@@H]2CCC[C@H]2N1, C15H24F2N4**

Vibrational wavenumbers, cm⁻¹: 10, 13, 32, 43, 49, 68, 91, 108, 117, 132, 158, 195, 200, 214, 275, 284, 292, 312, 339, 356, 369, 412, 431, 460, 474, 514, 521, 532, 546, 573, 591, 607, 630, 655, 661, 741, 765, 802, 817, 846, 873, 880, 903, 908, 925, 941, 960, 969, 990, 995, 1001, 1032, 1035, 1059, 1064, 1090, 1108, 1126, 1139, 1144, 1147, 1158, 1162, 1167, 1169, 1187, 1192, 1196, 1229, 1230, 1259, 1264, 1275, 1281, 1288, 1300, 1305, 1311, 1315, 1319, 1328, 1344, 1363, 1371, 1380, 1383, 1392, 1399, 1403, 1413, 1419, 1443, 1451, 1457, 1483, 1492, 1492, 1500, 1502, 1505, 1510, 1513, 1521, 1535, 2293, 2885, 2920, 2983, 3016, 3039, 3047, 3050, 3055, 3056, 3059, 3067, 3076, 3095, 3101, 3102, 3106, 3107, 3113, 3119, 3121, 3146, 3498, 3532, 3536
Zero-point energy: 245.7 kcal/mol
Entropy at 298.15 K (vibrations below 60 cm^-1 counted as 60): 617.8 J/(mol K)
Rotational constants (GHz): 0.522, 0.157, 0.134

45
CN[C@H]1NCC[C@H](C(F)F)N1C#C[C@@H]1C[C@@H]2CCC[C@H]2N1
H 4.50 1.16 -1.07
C -2.70 1.47 -0.51
C 4.39 1.92 -0.29
C 1.32 -2.16 1.32
H 1.92 -0.20 4.08
N 1.56 0.32 1.42
H 3.97 -1.66 2.34
H -2.87 -1.95 -3.44
H -1.07 2.50 -1.56
H -4.64 -0.66 -0.34
H -3.34 -0.35 -4.03
H -5.48 -0.93 -3.21
C 2.19 -1.00 3.38
H 5.23 1.82 0.40
C -4.70 -1.14 -2.49
H 2.04 -1.95 3.88
N -1.36 0.56 -2.34
H -3.72 1.41 -2.38
H 4.43 2.90 -0.75
C -3.52 0.73 -1.55
H -3.04 2.47 -0.27
H 2.35 1.98 -0.16
H -0.50 0.02 -2.38
H -5.67 0.43 -1.26
C -3.29 -0.99 -3.15
H 3.66 1.22 2.76
H 3.27 -0.32 0.35
H -4.85 -2.15 -2.13
C -1.28 1.50 -1.17
H 4.29 -0.79 3.82
H 0.22 -0.82 2.51
C -2.51 -0.28 -2.06
F 0.97 -3.23 2.09
C -4.74 -0.13 -1.29
C 2.98 0.49 1.04
C 0.62 0.73 0.54
C 1.25 -0.90 2.18
H -2.31 -1.00 -1.25
F 0.42 -2.09 0.31
C 3.64 -0.82 2.95
N 3.85 0.40 2.18
N 3.14 1.79 0.45
H 2.29 -2.36 0.89
H -2.65 0.89 0.42
C -0.23 1.14 -0.22